Calculated bonds broken and formed (gas phase, 298.15 K, bond dissociation enthalpies in kJ/mol, ±2 kJ/mol):

CC(=O)COC(=O)C(N)C(C)C + ammonia (N) → methylamine (CN) + CCC(N)C(=O)OCC(C)=O
Broken: C-C in CC(=O)COC(=O)C(N)C(C)C 376.3, N-H in ammonia (N) 448.6
Formed: C-N in methylamine (CN) 352.4, C-H in CCC(N)C(=O)OCC(C)=O 419.6
ΔH = 824.9 - 772.0 = 52.9 kJ/mol

CC(=O)COC(=O)C(N)C=O + hydrogen peroxide (OO) → NC(C=O)C(=O)OCO + acetic acid (CC(=O)O)
Broken: C-C in CC(=O)COC(=O)C(N)C=O 343.7, O-O in hydrogen peroxide (OO) 209.5
Formed: C-O in NC(C=O)C(=O)OCO 422.0, C-O in acetic acid (CC(=O)O) 457.5
ΔH = 553.2 - 879.5 = -326.3 kJ/mol